## Enthalpies of homolysis of CC(C)OC(=O)C[SiH3] (calculated, isolated molecules, 298.15 K, from a machine-learned potential, ±1.9 kJ/mol)

{"bond": "C-H", "radicals_formed": "[CH2]C(C)OC(=O)C[SiH3] + [H] (hydrogen atom)", "enthalpy_of_homolysis_kj_per_mol": 431}
{"bond": "C-O", "radicals_formed": "CC(C)[O] + O=[C]C[SiH3]", "enthalpy_of_homolysis_kj_per_mol": 423}
{"bond": "C-H", "radicals_formed": "C[C](C)OC(=O)C[SiH3] + [H] (hydrogen atom)", "enthalpy_of_homolysis_kj_per_mol": 416}
{"bond": "C-H", "radicals_formed": "CC(C)OC(=O)[CH][SiH3] + [H] (hydrogen atom)", "enthalpy_of_homolysis_kj_per_mol": 403}
{"bond": "Si-H", "radicals_formed": "CC(C)OC(=O)C[SiH2] + [H] (hydrogen atom)", "enthalpy_of_homolysis_kj_per_mol": 387}
{"bond": "C-C", "radicals_formed": "CC(C)O[C]=O + [CH2][SiH3]", "enthalpy_of_homolysis_kj_per_mol": 384}
{"bond": "C-O", "radicals_formed": "C[CH]C (isopropyl radical) + [O]C(=O)C[SiH3]", "enthalpy_of_homolysis_kj_per_mol": 379}
{"bond": "C-C", "radicals_formed": "[CH3] (methyl radical) + C[CH]OC(=O)C[SiH3]", "enthalpy_of_homolysis_kj_per_mol": 376}
{"bond": "C-Si", "radicals_formed": "[CH2]C(=O)OC(C)C + [SiH3]", "enthalpy_of_homolysis_kj_per_mol": 352}